Calculated electron affinities of radicals (isolated molecules, 298.15 K, machine-learned potential, ±0.6 kcal/mol)

radical: anion | electron affinity (kcal/mol)
CC#CC[CH]C#N: CC#CC[CH-]C#N | 34.8
C=C(C)CC([NH])(O)COC: C=C(C)CC([NH-])(O)COC | 35.8
CC(=O)[C]1CCN(C(F)(F)F)C(=O)C1: CC(=O)[C-]1CCN(C(F)(F)F)C(=O)C1 | 50.6
C=C(C)CC(N)([O])COC: C=C(C)CC(N)([O-])COC | 53.5
CC(=O)C1[CH]C(=O)N(C(F)(F)F)CC1: CC(=O)C1[CH-]C(=O)N(C(F)(F)F)CC1 | 53.8
CC([N]c1ccsc1)n1nccc1SC1CCC(N)(CCl)S1: CC([N-]c1ccsc1)n1nccc1SC1CCC(N)(CCl)S1 | 55.9
[CH2]C(=O)C1CCN(C(F)(F)F)C(=O)C1: [CH2-]C(=O)C1CCN(C(F)(F)F)C(=O)C1 | 57.7
[CH2]S(=O)(=O)c1ccc2ccc(O)cc2n1: [CH2-]S(=O)(=O)c1ccc2ccc(O)cc2n1 | 57.7
CC(C)(C)COC(=O)[CH]C(F)(F)F: CC(C)(C)COC(=O)[CH-]C(F)(F)F | 63.3
CS(=O)(=O)c1ccc2ccc([O])cc2n1: CS(=O)(=O)c1ccc2ccc([O-])cc2n1 | 72.8